Vibrations (computed, gas phase, harmonic)

**CC(C)C[C@@H](N)CC#N, C7H14N2**

Frequencies (harmonic, cm-1): 52, 64, 102, 127, 193, 237, 250, 280, 294, 346, 372, 390, 419, 446, 467, 603, 824, 847, 867, 879, 932, 938, 972, 987, 1006, 1048, 1086, 1142, 1183, 1206, 1213, 1239, 1286, 1323, 1338, 1369, 1384, 1404, 1408, 1421, 1430, 1470, 1482, 1495, 1502, 1511, 1521, 1662, 2294, 2998, 3024, 3026, 3038, 3050, 3058, 3066, 3096, 3102, 3104, 3110, 3119, 3487, 3576
Zero-point energy: 539.3 kJ/mol
Entropy at 298.15 K (vibrations below 60 cm^-1 counted as 60): 426.4 J/(mol K)
Rotational constants (GHz): 3.960, 0.692, 0.669

**CC(C)C[C@@H](N)CC(N)=O, C7H16N2O**

Frequencies (harmonic, cm-1): 56, 62, 70, 159, 170, 228, 237, 256, 274, 318, 344, 375, 410, 457, 469, 494, 527, 558, 677, 743, 832, 840, 866, 896, 934, 945, 973, 980, 997, 1057, 1077, 1124, 1148, 1167, 1206, 1222, 1238, 1291, 1318, 1345, 1364, 1377, 1393, 1408, 1417, 1424, 1436, 1478, 1488, 1496, 1503, 1512, 1518, 1626, 1653, 1757, 2998, 3005, 3024, 3026, 3042, 3046, 3062, 3095, 3102, 3110, 3114, 3128, 3491, 3501, 3577, 3686
Zero-point energy: 617.3 kJ/mol
Entropy at 298.15 K (vibrations below 60 cm^-1 counted as 60): 444.1 J/(mol K)
Rotational constants (GHz): 1.669, 0.899, 0.743